# Computed acidities (isolated molecules, 298.15 K, from a machine-learned potential, ±1.9 kJ/mol)

## C#CC(C)(C)CO

ion formed: atom, deprotonation enthalpy (kJ/mol)
- C#CC(C)(C)C[O-]: O, 1545.0
- [C-]#CC(C)(C)CO: C, 1551.9

## C#CC(C)(C)COC

- [C-]#CC(C)(C)COC: C, 1579.1

## C#CC(C)(C)CS

- C#CC(C)(C)C[S-]: S, 1460.8
- [C-]#CC(C)(C)CS: C, 1555.9

## C#CCC(C)(C)Br

- [C-]#CCC(C)(C)Br: C, 1554.9

## C#CCC(C)(C)C#N

- [C-]#CCC(C)(C)C#N: C, 1543.2

## C#CCC(C)(C)C(C)=O

- C#CCC(C)(C)C([CH2-])=O: C, 1514.2
- [C-]#CCC(C)(C)C(C)=O: C, 1557.5

## C#CCC(C)(C)C1CC1

- [C-]#CCC(C)(C)C1CC1: C, 1584.3

## C#CCC(C)(C)O

- C#CCC(C)(C)[O-]: O, 1547.7
- [C-]#CCC(C)(C)O: C, 1555.8

## C#CCC(C)(C)OC

- [C-]#CCC(C)(C)OC: C, 1580.3

## C#CCC(C)(C)[N+](=O)[O-]

- [C-]#CCC(C)(C)[N+](=O)[O-]: C, 1541.3

## C=CC(C)(C)CC#N

- C=CC(C)(C)[CH-]C#N: C, 1552.0